Tautomeric equilibria (calculated, isolated molecules, 298.15 K, ±0.4 to 0.8 kcal/mol)

tautomer A: tautomer B; ΔH (A to B) (kcal/mol); ΔG (A to B) (kcal/mol); B at equilibrium (%)
Cc1cnc(C#N)[nH]1: Cc1c[nH]c(C#N)n1; -0.3; -0.3; 64
C=C(O)OCSCOC(C)=O: CC(=O)OCSCOC(C)=O; -27.3; -26.8; >99
C=C(O)OCSCOC(=C)O: CC(=O)OCSCOC(C)=O; -53.4; -53.8; >99
CC(O)=Nc1ccc(-c2ccc(C)cc2)cc1: CC(=O)Nc1ccc(-c2ccc(C)cc2)cc1; -9.9; -10.3; >99
C=C(O)Nc1ccc(-c2ccc(C)cc2)cc1: CC(=O)Nc1ccc(-c2ccc(C)cc2)cc1; -24.1; -24.6; >99
OC(O)=C1COC(C(F)(F)F)C1: O=C(O)C1COC(C(F)(F)F)C1; -26.1; -25.3; >99
O=[N+]([O-])c1ccc(C2CCC(C3CC3)=C2O)cc1: O=C1C(c2ccc([N+](=O)[O-])cc2)CCC1C1CC1; -7.3; -7.2; >99
O=[N+]([O-])c1ccc(C2=C(O)C(C3CC3)CC2)cc1: O=C1C(c2ccc([N+](=O)[O-])cc2)CCC1C1CC1; -3.6; -3.8; >99
N#Cc1cccc(CC=C(O)O)c1: N#Cc1cccc(CCC(=O)O)c1; -25.6; -25.0; >99
COC(O)=C(Br)CCN: COC(=O)C(Br)CCN; -24.1; -23.9; >99
C=C(O)ON=CC=CC#CC: CC#CC=CC=NOC(C)=O; -22.4; -22.6; >99